Computed proton affinities (isolated molecules, 298.15 K, ±2 kJ/mol):

NCCC(=O)NCC(N)=O

ion formed: atom, proton affinity (kJ/mol)
NC(=O)CNC(=O)CC[NH3+]: N, 968.8
NCCC(=[OH+])NCC(N)=O: O, 964.6

NCCC(=O)NCC1CC1

[NH3+]CCC(=O)NCC1CC1: N, 974.8
NCCC(=[OH+])NCC1CC1: O, 971.7

NCCC(=O)NCC=O

[NH3+]CCC(=O)NCC=O: N, 964.1

NCCC(=O)NCCO

[NH3+]CCC(=O)NCCO: N, 976.2
NCCC(=[OH+])NCCO: O, 973.3